# Reaction energies, computed (isolated molecules, 298.15 K, ±3 kJ/mol)

| reaction | type | heat of reaction (kJ/mol) | Gibbs energy of reaction (kJ/mol) |
| --- | --- | --- | --- |
| NCc1cc(C(Cl)c2ccccc2)n[nH]1 + hydrogen chloride (Cl) -> NCc1cc(Cc2ccccc2)n[nH]1 + chlorine (ClCl) | reverse of the chlorination of a saturated carbon | 117 | 114 |
| methylamine (CN) + Cc1cc(Cc2ccccc2)n[nH]1 -> NCc1cc(Cc2ccccc2)n[nH]1 + methane (C) | reverse of the exchange of groups with methane | -22 | -10 |
| NC(Cl)c1cc(Cc2ccccc2)n[nH]1 + hydrogen chloride (Cl) -> NCc1cc(Cc2ccccc2)n[nH]1 + chlorine (ClCl) | reverse of the chlorination of a saturated carbon | 140 | 136 |
| NCc1cc(Cc2ccccc2Cl)n[nH]1 + hydrogen chloride (Cl) -> NCc1cc(Cc2ccccc2)n[nH]1 + chlorine (ClCl) | reverse of the chlorination of the aromatic ring | 125 | 122 |
| NCc1[nH]nc(Cc2ccccc2)c1Cl + hydrogen chloride (Cl) -> NCc1cc(Cc2ccccc2)n[nH]1 + chlorine (ClCl) | reverse of the chlorination of the aromatic ring | 117 | 114 |
| NCc1cc(Cc2ccccc2[N+](=O)[O-])n[nH]1 + water (O) -> NCc1cc(Cc2ccccc2)n[nH]1 + nitric acid (O[N+](=O)[O-]) | reverse of the nitration of the aromatic ring with nitric acid | 121 | 113 |
| Cc1cc(CN)[nH]n1 + toluene (Cc1ccccc1) -> NCc1cc(Cc2ccccc2)n[nH]1 + methane (C) | reverse of the exchange of groups with methane | -11 | 4 |
| NCc1cc(Cc2ccc([N+](=O)[O-])cc2)n[nH]1 + water (O) -> NCc1cc(Cc2ccccc2)n[nH]1 + nitric acid (O[N+](=O)[O-]) | reverse of the nitration of the aromatic ring with nitric acid | 132 | 126 |
| NCc1[nH]nc(O)c1[N+](=O)[O-] + water (O) -> NCc1cc(O)n[nH]1 + nitric acid (O[N+](=O)[O-]) | reverse of the nitration of the aromatic ring with nitric acid | 135 | 126 |
| NC(Cl)c1cc(O)n[nH]1 + hydrogen chloride (Cl) -> NCc1cc(O)n[nH]1 + chlorine (ClCl) | reverse of the chlorination of a saturated carbon | 139 | 136 |
| NCc1[nH]nc(O)c1Cl + hydrogen chloride (Cl) -> NCc1cc(O)n[nH]1 + chlorine (ClCl) | reverse of the chlorination of the aromatic ring | 108 | 107 |
| methylamine (CN) + Cc1cc(O)n[nH]1 -> NCc1cc(O)n[nH]1 + methane (C) | reverse of the exchange of groups with methane | -21 | -10 |
| NCc1[nH]ncc1[N+](=O)[O-] + water (O) -> NCc1ccn[nH]1 + nitric acid (O[N+](=O)[O-]) | reverse of the nitration of the aromatic ring with nitric acid | 127 | 121 |
| NCc1cc(Cl)n[nH]1 + hydrogen chloride (Cl) -> NCc1ccn[nH]1 + chlorine (ClCl) | reverse of the chlorination of the aromatic ring | 117 | 116 |
| NCc1[nH]ncc1Cl + hydrogen chloride (Cl) -> NCc1ccn[nH]1 + chlorine (ClCl) | reverse of the chlorination of the aromatic ring | 112 | 111 |
| methylamine (CN) + Cc1ccn[nH]1 -> NCc1ccn[nH]1 + methane (C) | reverse of the exchange of groups with methane | -21 | -11 |
| NC(Cl)c1ccn[nH]1 + hydrogen chloride (Cl) -> NCc1ccn[nH]1 + chlorine (ClCl) | reverse of the chlorination of a saturated carbon | 139 | 137 |
| NCc1cc([N+](=O)[O-])n[nH]1 + water (O) -> NCc1ccn[nH]1 + nitric acid (O[N+](=O)[O-]) | reverse of the nitration of the aromatic ring with nitric acid | 115 | 110 |
| Nc1cc(-c2ccc(F)c([N+](=O)[O-])c2)[nH]n1 + water (O) -> Nc1cc(-c2ccc(F)cc2)[nH]n1 + nitric acid (O[N+](=O)[O-]) | reverse of the nitration of the aromatic ring with nitric acid | 95 | 89 |
| Nc1cc(-c2ccc(F)c(Cl)c2)[nH]n1 + hydrogen chloride (Cl) -> Nc1cc(-c2ccc(F)cc2)[nH]n1 + chlorine (ClCl) | reverse of the chlorination of the aromatic ring | 111 | 108 |
| Nc1n[nH]c(-c2ccc(F)cc2)c1Cl + hydrogen chloride (Cl) -> Nc1cc(-c2ccc(F)cc2)[nH]n1 + chlorine (ClCl) | reverse of the chlorination of the aromatic ring | 114 | 111 |
| Nc1cc(-c2ccc(F)cc2[N+](=O)[O-])[nH]n1 + water (O) -> Nc1cc(-c2ccc(F)cc2)[nH]n1 + nitric acid (O[N+](=O)[O-]) | reverse of the nitration of the aromatic ring with nitric acid | 102 | 95 |
| Nc1n[nH]c(Br)c1[N+](=O)[O-] + water (O) -> Nc1cc(Br)[nH]n1 + nitric acid (O[N+](=O)[O-]) | reverse of the nitration of the aromatic ring with nitric acid | 120 | 113 |
| Nc1n[nH]c(Br)c1Cl + hydrogen chloride (Cl) -> Nc1cc(Br)[nH]n1 + chlorine (ClCl) | reverse of the chlorination of the aromatic ring | 110 | 108 |
| Nc1cc(Cl)[nH]n1 + hydrogen bromide (Br) -> Nc1cc(Br)[nH]n1 + hydrogen chloride (Cl) | reverse of the exchange of bromine for chlorine | -5 | -5 |
| Nc1[nH]nc(C(F)(F)F)c1Cl + hydrogen chloride (Cl) -> Nc1cc(C(F)(F)F)n[nH]1 + chlorine (ClCl) | reverse of the chlorination of the aromatic ring | 106 | 103 |
| Nc1[nH]nc(C(F)(F)F)c1[N+](=O)[O-] + water (O) -> Nc1cc(C(F)(F)F)n[nH]1 + nitric acid (O[N+](=O)[O-]) | reverse of the nitration of the aromatic ring with nitric acid | 120 | 110 |
| Cc1cc(N)[nH]n1 + fluoroform (FC(F)F) -> Nc1cc(C(F)(F)F)n[nH]1 + methane (C) | reverse of the exchange of groups with methane | -12 | -3 |
| COC(=O)Cc1cc(N)[nH]n1 + water (O) -> Nc1cc(CC(=O)O)n[nH]1 + methanol (CO) | reverse of the esterification with methanol | 18 | 14 |
| acetic acid (CC(=O)O) + Cc1cc(N)[nH]n1 -> Nc1cc(CC(=O)O)n[nH]1 + methane (C) | reverse of the exchange of groups with methane | -7 | 7 |
| CCc1cc(N)[nH]n1 + formic acid (O=CO) -> Nc1cc(CC(=O)O)n[nH]1 + methane (C) | reverse of the exchange of groups with methane | -40 | -29 |
| Nc1[nH]nc(CC(=O)O)c1[N+](=O)[O-] + water (O) -> Nc1cc(CC(=O)O)n[nH]1 + nitric acid (O[N+](=O)[O-]) | reverse of the nitration of the aromatic ring with nitric acid | 144 | 136 |
| CNC(=O)Cc1cc(N)[nH]n1 + water (O) -> Nc1cc(CC(=O)O)n[nH]1 + methylamine (CN) | reverse of the condensation of the acid with methylamine | 35 | 34 |
| Nc1cc(C(Cl)C(=O)O)n[nH]1 + hydrogen chloride (Cl) -> Nc1cc(CC(=O)O)n[nH]1 + chlorine (ClCl) | reverse of the chlorination of a saturated carbon | 101 | 98 |
| Nc1[nH]nc(CC(=O)O)c1Cl + hydrogen chloride (Cl) -> Nc1cc(CC(=O)O)n[nH]1 + chlorine (ClCl) | reverse of the chlorination of the aromatic ring | 114 | 114 |
| Cc1cc(N)[nH]n1 + carbon dioxide (O=C=O) -> Nc1cc(CC(=O)O)n[nH]1 | reverse of the loss of carbon dioxide | 31 | 78 |
| Nc1cc(C(F)Cl)n[nH]1 + hydrogen chloride (Cl) -> Nc1cc(CF)n[nH]1 + chlorine (ClCl) | reverse of the chlorination of a saturated carbon | 127 | 124 |
| Nc1[nH]nc(CF)c1Cl + hydrogen chloride (Cl) -> Nc1cc(CF)n[nH]1 + chlorine (ClCl) | reverse of the chlorination of the aromatic ring | 113 | 110 |
| Nc1[nH]nc(CF)c1[N+](=O)[O-] + water (O) -> Nc1cc(CF)n[nH]1 + nitric acid (O[N+](=O)[O-]) | reverse of the nitration of the aromatic ring with nitric acid | 135 | 125 |
| fluoromethane (CF) + Cc1cc(N)[nH]n1 -> Nc1cc(CF)n[nH]1 + methane (C) | reverse of the exchange of groups with methane | -16 | -10 |